Calculated geometry of N[C@@H](CO)Oc1ccccc1, C8H11NO2 (isolated molecules, Å, at the energy minimum):

22
N[C@@H](CO)Oc1ccccc1 C8H11NO2
N 2.0279 -0.0538 1.0420
C 1.4617 0.7448 -0.0089
C 2.5839 1.2280 -0.9071
O 3.5079 1.9974 -0.1742
O 0.5669 0.0453 -0.8702
C -0.6671 -0.2886 -0.3941
C -1.4425 -1.0791 -1.2436
C -2.7202 -1.4578 -0.8667
C -3.2421 -1.0619 0.3636
C -2.4669 -0.2791 1.2051
C -1.1798 0.1132 0.8372
H 2.4020 -0.9127 0.6577
H 1.3500 -0.2994 1.7484
H 0.9575 1.6038 0.4352
H 2.1813 1.8545 -1.6982
H 3.0573 0.3534 -1.3682
H 3.6639 1.5160 0.6452
H -1.0246 -1.3755 -2.1948
H -3.3128 -2.0641 -1.5371
H -4.2377 -1.3597 0.6571
H -2.8564 0.0382 2.1619
H -0.6103 0.7370 1.5097

Rotational constants (GHz): 3.276, 0.542, 0.495